# Bond dissociation enthalpies of N#CC1CCOCC1, calculated (gas phase, 298.15 K, ±0.5 kcal/mol)

| bond | radicals formed | bond dissociation enthalpy (kcal/mol) |
| --- | --- | --- |
| C-H | N#C[C]1CCOCC1 + hydrogen atom ([H]) | 90.5 |
| C-H | N#CC1C[CH]OCC1 + hydrogen atom ([H]) | 96.3 |
| C-H | N#CC1[CH]COCC1 + hydrogen atom ([H]) | 101.9 |
| C-C | [C]#N + [CH]1CCOCC1 | 119.7 |